Vibrations, calculated (gas phase, harmonic)

C(=C/N1CC[C@@H]2[C@H](CC[C@H]3CCCC[C@H]32)C1)/c1ccccc1, C21H29N

Frequencies (harmonic, cm-1): 26, 29, 44, 61, 101, 118, 143, 152, 174, 207, 218, 234, 246, 287, 306, 348, 374, 377, 381, 408, 413, 422, 454, 470, 481, 526, 536, 565, 572, 604, 627, 656, 710, 730, 748, 776, 782, 795, 803, 824, 843, 863, 871, 879, 892, 919, 928, 939, 949, 952, 973, 985, 992, 1007, 1016, 1017, 1028, 1041, 1049, 1059, 1068, 1078, 1095, 1100, 1108, 1118, 1135, 1144, 1150, 1167, 1171, 1174, 1193, 1199, 1207, 1210, 1226, 1238, 1255, 1267, 1278, 1293, 1301, 1305, 1313, 1322, 1330, 1340, 1349, 1354, 1359, 1364, 1367, 1373, 1376, 1386, 1388, 1390, 1394, 1403, 1411, 1419, 1424, 1457, 1481, 1484, 1484, 1488, 1492, 1496, 1498, 1506, 1511, 1514, 1531, 1620, 1649, 1684, 2919, 2947, 2967, 2991, 3003, 3012, 3016, 3016, 3020, 3022, 3024, 3026, 3038, 3059, 3060, 3061, 3072, 3072, 3073, 3078, 3084, 3126, 3130, 3170, 3173, 3177, 3188, 3195, 3205
Zero-point energy: 12.540 eV
Entropy at 298.15 K (vibrations below 60 cm^-1 counted as 60): 581.4 J/(mol K)
Rotational constants (GHz): 0.641, 0.126, 0.113

C(=C\N1CC[C@@H]2[C@@H](CC[C@@H]3CCCC[C@@H]32)C1)/c1ccccc1, C21H29N

Frequencies (harmonic, cm-1): 3, 16, 57, 76, 99, 127, 146, 170, 196, 209, 245, 257, 279, 287, 312, 320, 334, 351, 374, 392, 408, 418, 469, 490, 493, 518, 531, 556, 595, 610, 628, 652, 687, 701, 754, 763, 796, 808, 812, 832, 847, 861, 870, 872, 903, 915, 922, 932, 951, 957, 965, 978, 980, 996, 1003, 1006, 1015, 1038, 1050, 1053, 1061, 1068, 1086, 1100, 1103, 1111, 1114, 1140, 1164, 1170, 1176, 1197, 1200, 1203, 1224, 1228, 1237, 1244, 1265, 1271, 1279, 1292, 1308, 1320, 1326, 1330, 1333, 1339, 1348, 1358, 1360, 1367, 1370, 1376, 1382, 1387, 1391, 1394, 1396, 1402, 1412, 1414, 1423, 1438, 1479, 1484, 1488, 1492, 1495, 1498, 1504, 1508, 1510, 1529, 1534, 1622, 1648, 1690, 2947, 2966, 2971, 2988, 3002, 3012, 3012, 3016, 3024, 3026, 3035, 3044, 3051, 3057, 3059, 3061, 3073, 3075, 3079, 3084, 3096, 3101, 3166, 3167, 3175, 3179, 3186, 3193, 3206
Zero-point energy: 12.555 eV
Entropy at 298.15 K (vibrations below 60 cm^-1 counted as 60): 576.6 J/(mol K)
Rotational constants (GHz): 0.515, 0.136, 0.126

CC(=O)N(c1cccnn1)C(C)(C)C, C10H15N3O

Frequencies (harmonic, cm-1): 36, 45, 87, 101, 131, 166, 203, 222, 255, 266, 298, 317, 339, 362, 386, 402, 406, 424, 483, 507, 581, 611, 632, 644, 726, 771, 815, 845, 941, 946, 951, 964, 968, 971, 1013, 1038, 1056, 1059, 1063, 1072, 1080, 1115, 1164, 1205, 1242, 1268, 1273, 1326, 1362, 1398, 1401, 1406, 1408, 1428, 1472, 1478, 1481, 1493, 1495, 1501, 1505, 1518, 1535, 1596, 1621, 1742, 3037, 3039, 3043, 3054, 3107, 3115, 3119, 3127, 3128, 3152, 3169, 3172, 3194, 3205, 3217
Zero-point energy: 6.602 eV
Entropy at 298.15 K (vibrations below 60 cm^-1 counted as 60): 486.9 J/(mol K)
Rotational constants (GHz): 1.120, 0.570, 0.478

C[P@@](CCl)c1nc(C(N)=O)c2cc(C[C@@H](O)Cl)ncc2n1, C12H13Cl2N4O2P

Frequencies (harmonic, cm-1): 17, 24, 27, 35, 51, 83, 100, 117, 131, 147, 172, 178, 196, 205, 222, 247, 279, 307, 319, 341, 354, 367, 378, 408, 421, 438, 485, 514, 539, 562, 587, 622, 637, 646, 656, 698, 705, 714, 731, 763, 772, 785, 800, 832, 843, 885, 900, 916, 922, 929, 956, 957, 995, 1033, 1098, 1138, 1155, 1170, 1204, 1227, 1239, 1259, 1272, 1308, 1314, 1320, 1327, 1357, 1380, 1404, 1417, 1434, 1461, 1466, 1471, 1476, 1490, 1512, 1573, 1596, 1599, 1662, 1765, 3043, 3044, 3090, 3122, 3133, 3138, 3147, 3160, 3183, 3246, 3593, 3598, 3745
Zero-point energy: 6.775 eV
Entropy at 298.15 K (vibrations below 60 cm^-1 counted as 60): 626.8 J/(mol K)
Rotational constants (GHz): 0.372, 0.135, 0.114

C[P@@](CCl)c1nc(C(N)=O)c2cc(C[C@H](O)Cl)ncc2n1, C12H13Cl2N4O2P

Frequencies (harmonic, cm-1): 17, 24, 27, 33, 49, 81, 101, 116, 134, 142, 170, 178, 184, 208, 217, 242, 289, 302, 312, 334, 354, 369, 378, 408, 423, 436, 489, 514, 536, 563, 585, 623, 637, 643, 655, 701, 708, 716, 728, 762, 771, 787, 796, 831, 843, 886, 901, 917, 922, 932, 957, 958, 996, 1035, 1098, 1138, 1147, 1168, 1204, 1226, 1236, 1262, 1274, 1306, 1313, 1320, 1328, 1360, 1385, 1402, 1419, 1435, 1460, 1463, 1468, 1476, 1492, 1513, 1576, 1596, 1602, 1661, 1766, 3041, 3047, 3088, 3122, 3138, 3139, 3152, 3155, 3184, 3248, 3590, 3602, 3748
Zero-point energy: 6.774 eV
Entropy at 298.15 K (vibrations below 60 cm^-1 counted as 60): 627.9 J/(mol K)
Rotational constants (GHz): 0.389, 0.129, 0.115

COc1n[nH]c(P(C)C)c1C(=O)c1nc(C)nnc1Cl, C11H13ClN5O2P

Frequencies (harmonic, cm-1): 19, 23, 52, 56, 80, 93, 101, 103, 120, 140, 157, 166, 191, 194, 199, 204, 219, 259, 269, 284, 331, 354, 378, 384, 402, 416, 426, 441, 471, 610, 611, 665, 682, 689, 692, 708, 726, 734, 737, 792, 807, 840, 866, 895, 927, 981, 989, 1006, 1018, 1068, 1076, 1091, 1139, 1168, 1186, 1222, 1243, 1256, 1312, 1315, 1330, 1356, 1382, 1418, 1444, 1455, 1460, 1472, 1480, 1481, 1484, 1489, 1492, 1496, 1510, 1539, 1561, 1571, 1590, 1707, 3040, 3041, 3057, 3059, 3126, 3127, 3129, 3137, 3150, 3151, 3171, 3177, 3647
Zero-point energy: 6.591 eV
Entropy at 298.15 K (vibrations below 60 cm^-1 counted as 60): 627.9 J/(mol K)
Rotational constants (GHz): 0.449, 0.202, 0.188